# Computed reaction thermochemistry (isolated molecules, 298.15 K, from a machine-learned potential, ±3 kJ/mol)

{"reaction": "COC(C)(C)CC(N)=O + chlorine (ClCl) ⇌ COC(C)(CCl)CC(N)=O + hydrogen chloride (Cl)", "type": "chlorination of a saturated carbon", "delta_h_kj_per_mol": -109.9, "delta_g_kj_per_mol": -105.9}
{"reaction": "COC(C)(C)CC(N)=O + water (O) ⇌ COC(C)(C)CC(=O)O + ammonia (N)", "type": "hydrolysis of the C(=O)-N bond", "delta_h_kj_per_mol": 9.8, "delta_g_kj_per_mol": 11.0}
{"reaction": "N=C(CC1CO1)OCC=O + water (O) ⇌ N=C(CC(O)CO)OCC=O", "type": "opening of the epoxide with water", "delta_h_kj_per_mol": -92.0, "delta_g_kj_per_mol": -49.8}
{"reaction": "N=C(CC1CO1)OCC=O + methane (C) ⇌ acetaldehyde (CC=O) + COC(=N)CC1CO1", "type": "exchange of groups with methane", "delta_h_kj_per_mol": 10.4, "delta_g_kj_per_mol": 0.4}
{"reaction": "c1ccc(-c2ccnc(-c3ccccc3)n2)cc1 + chlorine (ClCl) ⇌ Clc1ccccc1-c1ccnc(-c2ccccc2)n1 + hydrogen chloride (Cl)", "type": "chlorination of the aromatic ring", "delta_h_kj_per_mol": -112.0, "delta_g_kj_per_mol": -108.7}
{"reaction": "c1ccc(-c2ccnc(-c3ccccc3)n2)cc1 + nitric acid (O[N+](=O)[O-]) ⇌ O=[N+]([O-])c1cccc(-c2nccc(-c3ccccc3)n2)c1 + water (O)", "type": "nitration of the aromatic ring with nitric acid", "delta_h_kj_per_mol": -129.2, "delta_g_kj_per_mol": -122.1}
{"reaction": "NC(=O)C(Br)CBr + chlorine (ClCl) ⇌ NC(=O)C(Br)C(Cl)Br + hydrogen chloride (Cl)", "type": "chlorination of a saturated carbon", "delta_h_kj_per_mol": -103.2, "delta_g_kj_per_mol": -100.1}
{"reaction": "NC(=O)C(Br)CBr + chlorine (ClCl) ⇌ NC(=O)C(Cl)(Br)CBr + hydrogen chloride (Cl)", "type": "chlorination of a saturated carbon", "delta_h_kj_per_mol": -103.5, "delta_g_kj_per_mol": -100.2}
{"reaction": "C#Cc1ccc2ccc(C(C)=O)cc2n1 + chlorine (ClCl) ⇌ C#Cc1ccc2c(Cl)cc(C(C)=O)cc2n1 + hydrogen chloride (Cl)", "type": "chlorination of the aromatic ring", "delta_h_kj_per_mol": -120.3, "delta_g_kj_per_mol": -118.2}
{"reaction": "C#Cc1ccc2ccc(C(C)=O)cc2n1 + nitric acid (O[N+](=O)[O-]) ⇌ C#Cc1ccc2ccc(C(C)=O)c([N+](=O)[O-])c2n1 + water (O)", "type": "nitration of the aromatic ring with nitric acid", "delta_h_kj_per_mol": -85.6, "delta_g_kj_per_mol": -78.3}
{"reaction": "CS(=O)(=O)c1cccc2ccc(CN)cc12 + chlorine (ClCl) ⇌ NCc1ccc2cccc(S(=O)(=O)CCl)c2c1 + hydrogen chloride (Cl)", "type": "chlorination of a saturated carbon", "delta_h_kj_per_mol": -96.2, "delta_g_kj_per_mol": -92.8}
{"reaction": "CS(=O)(=O)c1cccc2ccc(CN)cc12 + nitric acid (O[N+](=O)[O-]) ⇌ CS(=O)(=O)c1cc([N+](=O)[O-])cc2ccc(CN)cc12 + water (O)", "type": "nitration of the aromatic ring with nitric acid", "delta_h_kj_per_mol": -120.7, "delta_g_kj_per_mol": -114.7}